# Enthalpies of isomers, computed (gas phase, 298.15 K)

## C6H10N2O4 (±0.02 eV)

{"isomer": "CC(=O)NCN(C=O)CC(=O)O", "enthalpy_above_the_lowest_of_these_ev": 0.000}
{"isomer": "CC(=O)NCOC(=O)[C@H](N)C=O", "enthalpy_above_the_lowest_of_these_ev": 0.831}
{"isomer": "CC(=O)NC[C@H](CC(=O)O)N=O", "enthalpy_above_the_lowest_of_these_ev": 2.402}

## C8H16O2Si (±0.009 eV)

{"isomer": "C[Si](C)(C)[C@H]1CC[C@@H]1C(=O)O", "enthalpy_above_the_lowest_of_these_ev": 0.000}
{"isomer": "C[Si](C)(C)[C@H]1CC[C@H]1C(=O)O", "enthalpy_above_the_lowest_of_these_ev": 0.020}

## C5H5F3 (±0.016 eV)

{"isomer": "C=C/C=C/C(F)(F)F", "enthalpy_above_the_lowest_of_these_ev": 0.000}
{"isomer": "CC#CCC(F)(F)F", "enthalpy_above_the_lowest_of_these_ev": 0.456}
{"isomer": "C=C=CCC(F)(F)F", "enthalpy_above_the_lowest_of_these_ev": 0.522}
{"isomer": "CC=C=CC(F)(F)F", "enthalpy_above_the_lowest_of_these_ev": 0.589}
{"isomer": "CCC#CC(F)(F)F", "enthalpy_above_the_lowest_of_these_ev": 0.827}
{"isomer": "FCC#CCC(F)F", "enthalpy_above_the_lowest_of_these_ev": 1.279}